## Bond dissociation enthalpies, calculated (gas phase, 298.15 K, machine-learned potential, ±0.03 eV)

### C[Si](C)(C)c1cc[nH]c1

bond	radicals formed	bond dissociation enthalpy (eV)
C-H	C[Si](C)(C)c1c[c][nH]c1 + hydrogen atom, [H]	5.170
C-H	C[Si](C)(C)c1[c][nH]cc1 + hydrogen atom, [H]	5.154
C-H	C[Si](C)(C)c1[c]c[nH]c1 + hydrogen atom, [H]	5.130
C-Si	C[Si](C)C + [c]1cc[nH]c1	4.870
C-H	[CH2][Si](C)(C)c1cc[nH]c1 + hydrogen atom, [H]	4.397
N-H	C[Si](C)(C)C1=C[N]C=C1 + hydrogen atom, [H]	4.126
C-Si	methyl radical, [CH3] + C[Si](C)c1cc[nH]c1	4.048

### C[Si](C)(C)c1ccc(C(=O)OC2CCCNC2)cc1

bond	radicals formed	bond dissociation enthalpy (eV)
C-H	C[Si](C)(C)c1c[c]c(C(=O)OC2CCCNC2)cc1 + hydrogen atom, [H]	4.922
C-H	C[Si](C)(C)c1[c]cc(C(=O)OC2CCCNC2)cc1 + hydrogen atom, [H]	4.809
C-C	C[Si](C)(C)c1cc[c]cc1 + O=[C]OC1CCCNC1	4.638
C-Si	C[Si](C)C + O=C(OC1CCCNC1)c1cc[c]cc1	4.471
C-H	[CH2][Si](C)(C)c1ccc(C(=O)OC2CCCNC2)cc1 + hydrogen atom, [H]	4.402
C-H	C[Si](C)(C)c1ccc(C(=O)O[C]2CCCNC2)cc1 + hydrogen atom, [H]	4.352
C-H	C[Si](C)(C)c1ccc(C(=O)OC2[CH]CCNC2)cc1 + hydrogen atom, [H]	4.345
C-H	C[Si](C)(C)c1ccc(C(=O)OC2C[CH]CNC2)cc1 + hydrogen atom, [H]	4.339
C-O	C[Si](C)(C)c1ccc([C]=O)cc1 + [O]C1CCCNC1	4.308
N-H	C[Si](C)(C)c1ccc(C(=O)OC2CCC[N]C2)cc1 + hydrogen atom, [H]	4.158
C-H	C[Si](C)(C)c1ccc(C(=O)OC2[CH]NCCC2)cc1 + hydrogen atom, [H]	4.024
C-H	C[Si](C)(C)c1ccc(C(=O)OC2CC[CH]NC2)cc1 + hydrogen atom, [H]	4.009
C-O	C[Si](C)(C)c1ccc(C([O])=O)cc1 + [CH]1CCCNC1	3.984
C-Si	methyl radical, [CH3] + C[Si](C)c1ccc(C(=O)OC2CCCNC2)cc1	3.955

### C[Si](C)(C)c1ccc(C(N)=O)c2cnccc12

bond	radicals formed	bond dissociation enthalpy (eV)
C-H	C[Si](C)(C)c1c[c]c(C(N)=O)c2cnccc12 + hydrogen atom, [H]	4.825
C-H	C[Si](C)(C)c1ccc(C(N)=O)c2cnc[c]c12 + hydrogen atom, [H]	4.824
N-H	C[Si](C)(C)c1ccc(C([NH])=O)c2cnccc12 + hydrogen atom, [H]	4.816
C-H	C[Si](C)(C)c1[c]cc(C(N)=O)c2cnccc12 + hydrogen atom, [H]	4.789
C-H	C[Si](C)(C)c1ccc(C(N)=O)c2cn[c]cc12 + hydrogen atom, [H]	4.704
C-Si	C[Si](C)C + NC(=O)c1cc[c]c2ccncc12	4.483
C-H	C[Si](C)(C)c1ccc(C(N)=O)c2[c]nccc12 + hydrogen atom, [H]	4.461
C-H	[CH2][Si](C)(C)c1ccc(C(N)=O)c2cnccc12 + hydrogen atom, [H]	4.371
C-C	C[Si](C)(C)c1cc[c]c2cnccc12 + N[C]=O	4.264
C-N	C[Si](C)(C)c1ccc([C]=O)c2cnccc12 + amino radical, [NH2]	4.221
C-Si	methyl radical, [CH3] + C[Si](C)c1ccc(C(N)=O)c2cnccc12	3.964

### C[Si](C)(C)c1ccc(C(N)=O)cc1N

bond	radicals formed	bond dissociation enthalpy (eV)
C-H	C[Si](C)(C)c1ccc(C(N)=O)[c]c1N + hydrogen atom, [H]	4.837
C-H	C[Si](C)(C)c1c[c]c(C(N)=O)cc1N + hydrogen atom, [H]	4.832
N-H	C[Si](C)(C)c1ccc(C([NH])=O)cc1N + hydrogen atom, [H]	4.796
C-H	C[Si](C)(C)c1[c]cc(C(N)=O)cc1N + hydrogen atom, [H]	4.792
C-Si	C[Si](C)C + NC(=O)c1cc[c]c(N)c1	4.497
C-N	C[Si](C)(C)c1[c]cc(C(N)=O)cc1 + amino radical, [NH2]	4.458
C-C	C[Si](C)(C)c1cc[c]cc1N + N[C]=O	4.373
C-H	[CH2][Si](C)(C)c1ccc(C(N)=O)cc1N + hydrogen atom, [H]	4.335
C-N	C[Si](C)(C)c1ccc([C]=O)cc1N + amino radical, [NH2]	4.259
C-Si	methyl radical, [CH3] + C[Si](C)c1ccc(C(N)=O)cc1N	3.926
N-H	C[Si](C)(C)c1ccc(C(N)=O)cc1[NH] + hydrogen atom, [H]	3.897

### C[Si](C)(C)c1ccc(CO)c2ccc(CN)c(Br)c12

bond	radicals formed	bond dissociation enthalpy (eV)
C-H	C[Si](C)(C)c1ccc(CO)c2[c]cc(CN)c(Br)c12 + hydrogen atom, [H]	4.885
C-H	C[Si](C)(C)c1c[c]c(CO)c2ccc(CN)c(Br)c12 + hydrogen atom, [H]	4.876
C-H	C[Si](C)(C)c1ccc(CO)c2c[c]c(CN)c(Br)c12 + hydrogen atom, [H]	4.873
C-H	C[Si](C)(C)c1[c]cc(CO)c2ccc(CN)c(Br)c12 + hydrogen atom, [H]	4.702
O-H	C[Si](C)(C)c1ccc(C[O])c2ccc(CN)c(Br)c12 + hydrogen atom, [H]	4.598
N-H	C[Si](C)(C)c1ccc(CO)c2ccc(C[NH])c(Br)c12 + hydrogen atom, [H]	4.372
C-H	[CH2][Si](C)(C)c1ccc(CO)c2ccc(CN)c(Br)c12 + hydrogen atom, [H]	4.342
C-C	C[Si](C)(C)c1cc[c]c2ccc(CN)c(Br)c12 + [CH2]O	4.293
C-C	C[Si](C)(C)c1ccc(CO)c2cc[c]c(Br)c12 + [CH2]N	4.159
C-Si	C[Si](C)C + NCc1ccc2c(CO)cc[c]c2c1Br	4.041
C-Si	methyl radical, [CH3] + C[Si](C)c1ccc(CO)c2ccc(CN)c(Br)c12	3.780
C-H	C[Si](C)(C)c1ccc([CH]O)c2ccc(CN)c(Br)c12 + hydrogen atom, [H]	3.570
C-O	[CH2]c1ccc([Si](C)(C)C)c2c(Br)c(CN)ccc12 + hydroxyl radical, [OH]	3.478
C-H	C[Si](C)(C)c1ccc(CO)c2ccc([CH]N)c(Br)c12 + hydrogen atom, [H]	3.438
C-N	[CH2]c1ccc2c(CO)ccc([Si](C)(C)C)c2c1Br + amino radical, [NH2]	3.155
C-Br	C[Si](C)(C)c1ccc(CO)c2ccc(CN)[c]c12 + bromine atom, [Br]	3.067

### C[Si](C)(C)c1ccc2c(c1)CCC(OC(=O)c1ccsn1)CC2

bond	radicals formed	bond dissociation enthalpy (eV)
C-H	C[Si](C)(C)c1ccc2c(c1)CCC(OC(=O)c1[c]csn1)CC2 + hydrogen atom, [H]	5.099
C-H	C[Si](C)(C)c1ccc2c(c1)CCC(OC(=O)c1c[c]sn1)CC2 + hydrogen atom, [H]	5.068
C-H	C[Si](C)(C)c1c[c]c2c(c1)CCC(OC(=O)c1ccsn1)CC2 + hydrogen atom, [H]	4.854
C-H	C[Si](C)(C)c1[c]cc2c(c1)CCC(OC(=O)c1ccsn1)CC2 + hydrogen atom, [H]	4.809
C-H	C[Si](C)(C)c1[c]c2c(cc1)CCC(OC(=O)c1ccsn1)CC2 + hydrogen atom, [H]	4.788
C-Si	C[Si](C)C + O=C(OC1CCc2c[c]ccc2CC1)c1ccsn1	4.468
C-C	C[Si](C)(C)c1ccc2c(c1)CCC(O[C]=O)CC2 + [c]1ccsn1	4.467
C-O	C[Si](C)(C)c1ccc2c(c1)CCC([O])CC2 + O=[C]c1ccsn1	4.409
C-H	[CH2][Si](C)(C)c1ccc2c(c1)CCC(OC(=O)c1ccsn1)CC2 + hydrogen atom, [H]	4.382
C-H	C[Si](C)(C)c1ccc2c(c1)CCC(OC(=O)c1ccsn1)[CH]C2 + hydrogen atom, [H]	4.323
C-H	C[Si](C)(C)c1ccc2c(c1)C[CH]C(OC(=O)c1ccsn1)CC2 + hydrogen atom, [H]	4.320
C-H	C[Si](C)(C)c1ccc2c(c1)CC[C](OC(=O)c1ccsn1)CC2 + hydrogen atom, [H]	4.306
C-O	C[Si](C)(C)c1ccc2c(c1)CC[CH]CC2 + [O]C(=O)c1ccsn1	4.007
C-Si	methyl radical, [CH3] + C[Si](C)c1ccc2c(c1)CCC(OC(=O)c1ccsn1)CC2	3.944
C-H	C[Si](C)(C)c1ccc2c(c1)[CH]CC(OC(=O)c1ccsn1)CC2 + hydrogen atom, [H]	3.918
C-H	C[Si](C)(C)c1ccc2c(c1)CCC(OC(=O)c1ccsn1)C[CH]2 + hydrogen atom, [H]	3.903